## Calculated electron affinities of radicals (isolated molecules, 298.15 K, ±0.5 kcal/mol)

radical             anion                electron affinity (kcal/mol)
COC(=O)[CH]N(C)N=O  COC(=O)[CH-]N(C)N=O  48.2